**Computed reaction enthalpies from bond strengths (gas phase, 298.15 K, bond dissociation enthalpies in kcal/mol, ±0.5 kcal/mol)**

CCC1CCC(Br)CC1 + C -> CC + CC1CCC(Br)CC1; broken C-C in CCC1CCC(Br)CC1 89.3, C-H in C 104.7; formed C-C in CC 90.0, C-H in CC1CCC(Br)CC1 101.9; ΔH 194.0 - 191.9 = 2.1 kcal/mol

CCC1CCC(C(=O)O)CC1 + S -> CS + CC1CCC(C(=O)O)CC1; broken C-C in CCC1CCC(C(=O)O)CC1 89.5, S-H in S 90.9; formed C-S in CS 74.4, C-H in CC1CCC(C(=O)O)CC1 102.1; ΔH 180.4 - 176.5 = 3.9 kcal/mol

CCC1CCC(C(C)=O)CC1 + N -> CC(=O)C1CCC(CN)CC1 + C; broken C-C in CCC1CCC(C(C)=O)CC1 89.3, N-H in N 107.2; formed C-N in CC(=O)C1CCC(CN)CC1 85.7, C-H in C 104.7; ΔH 196.5 - 190.4 = 6.1 kcal/mol

CCC1CCC(C2CC2)CC1 + Cl -> ClCCC1CCC(C2CC2)CC1 + [H][H]; broken C-H in CCC1CCC(C2CC2)CC1 100.9, Cl-H in Cl 103.0; formed C-Cl in ClCCC1CCC(C2CC2)CC1 83.0, H-H in [H][H] 104.1; ΔH 203.9 - 187.1 = 16.8 kcal/mol

CCC1CCC(CN)CC1 + OO -> CO + NCC1CCC(CO)CC1; broken C-C in CCC1CCC(CN)CC1 89.4, O-O in OO 50.1; formed C-O in CO 91.8, C-O in NCC1CCC(CO)CC1 94.4; ΔH 139.5 - 186.2 = -46.7 kcal/mol